## Conformers of CC(C)(CCN)S(C)(=O)=O, calculated (gas phase, atoms numbered as in the SMILES, hydrogens last, ±0.4 kJ/mol)

| conformer | shape | energy above the lowest (kJ/mol) |
| --- | --- | --- |
| 1 | C1-C2-C4-C5 58°; C2-C4-C5-N6 85°; C4-C5-N6-H21 155°; C1-C2-S7-C8 -172°; hydrogen bond N6-H···O10 2.10 Å | 0.0 |
| 2 | C1-C2-C4-C5 75°; C2-C4-C5-N6 -58°; C4-C5-N6-H21 -155°; C1-C2-S7-C8 69°; hydrogen bond N6-H···O9 2.27 Å | 5.1 |
| 3 | C1-C2-C4-C5 -58°; C2-C4-C5-N6 -175°; C4-C5-N6-H21 179°; C1-C2-S7-C8 -179° | 5.8 |
| 4 | C1-C2-C4-C5 58°; C2-C4-C5-N6 -172°; C4-C5-N6-H21 -67°; C1-C2-S7-C8 72° | 5.9 |
| 5 | C1-C2-C4-C5 63°; C2-C4-C5-N6 180°; C4-C5-N6-H21 58°; C1-C2-S7-C8 -61° | 6.9 |